# Conformers, calculated (isolated molecules, atoms numbered as in the SMILES, hydrogens last, machine-learned potential, ±0.4 kJ/mol)

## S=C(NCc1ccccc1)Nc1ccco1

conformer: shape | relative energy (kJ/mol)
1: S1-C2-N3-C4 -3°; C2-N3-C4-C5 166°; N3-C4-C5-C6 116°; S1-C2-N11-C12 -176°; C2-N11-C12-C13 37° | 0.0
2: S1-C2-N3-C4 2°; C2-N3-C4-C5 105°; N3-C4-C5-C6 -53°; S1-C2-N11-C12 -162°; C2-N11-C12-C13 122° | 0.5
3: S1-C2-N3-C4 -5°; C2-N3-C4-C5 -105°; N3-C4-C5-C6 60°; S1-C2-N11-C12 162°; C2-N11-C12-C13 -120° | 0.5
4: S1-C2-N3-C4 2°; C2-N3-C4-C5 103°; N3-C4-C5-C6 120°; S1-C2-N11-C12 -165°; C2-N11-C12-C13 127° | 0.6
5: S1-C2-N3-C4 0°; C2-N3-C4-C5 -179°; N3-C4-C5-C6 88°; S1-C2-N11-C12 -180°; C2-N11-C12-C13 179° | 2.8

## CC#C/C=C\[C@@H](O)OC

1: C4-C5-C6-O7 105°; C5-C6-O7-H16 53°; C5-C6-O8-C9 170° | 0.0
2: C4-C5-C6-O7 107°; C5-C6-O7-H16 53°; C5-C6-O8-C9 170° | 0.0
3: C4-C5-C6-O7 -28°; C5-C6-O7-H16 45°; C5-C6-O8-C9 168° | 1.8
4: C4-C5-C6-O7 136°; C5-C6-O7-H16 171°; C5-C6-O8-C9 76° | 3.2
5: C4-C5-C6-O7 150°; C5-C6-O7-H16 -176°; C5-C6-O8-C9 -52° | 4.4

## C1C[C@@H]2CCC[C@H]3CCN[C@@H]3C[C@@H]2C1

conformer: shape; relative energy (kJ/mol)
1: differs in other angles; 0.0
2: differs in other angles; 6.1
3: differs in other angles; 7.5
4: differs in other angles; 11.1
5: differs in other angles; 22.7

## CC(=O)N[C@@H]1CCCC[C@@H]1C(C)(C)C

conformer: shape | relative energy (kJ/mol)
1: C1-C2-N4-C5 177°; C2-N4-C5-C6 -88°; C9-C10-C11-C12 73°; N4 on C5 axial; C11 on C10 equatorial | 0.0
2: C1-C2-N4-C5 -5°; C2-N4-C5-C6 -89°; C9-C10-C11-C12 73°; N4 on C5 axial; C11 on C10 equatorial | 9.6
3: C1-C2-N4-C5 -180°; C2-N4-C5-C6 -152°; C9-C10-C11-C12 33°; N4 on C5 equatorial; C11 on C10 axial | 23.0
4: C1-C2-N4-C5 -174°; C2-N4-C5-C6 64°; C9-C10-C11-C12 -173°; N4 on C5 axial; C11 on C10 equatorial | 25.7
5: C1-C2-N4-C5 -180°; C2-N4-C5-C6 -153°; C9-C10-C11-C12 73°; N4 on C5 equatorial; C11 on C10 axial | 28.9

## O[C@@H](Cc1ccc(F)cc1)c1ccco1

1: H16-O1-C2-C3 -56°; O1-C2-C3-C4 59°; C2-C3-C4-C5 85°; O1-C2-C11-C12 1° | 0.0
2: H16-O1-C2-C3 -74°; O1-C2-C3-C4 -174°; C2-C3-C4-C5 89°; O1-C2-C11-C12 119° | 3.3
3: H16-O1-C2-C3 -178°; O1-C2-C3-C4 66°; C2-C3-C4-C5 92°; O1-C2-C11-C12 -17° | 4.6
4: H16-O1-C2-C3 56°; O1-C2-C3-C4 -63°; C2-C3-C4-C5 -83°; O1-C2-C11-C12 -8° | 4.8
5: H16-O1-C2-C3 -76°; O1-C2-C3-C4 65°; C2-C3-C4-C5 91°; O1-C2-C11-C12 146° | 5.6

## C=CCc1ccc(CCl)s1

1: C1-C2-C3-C4 120°; C2-C3-C4-C5 125°; C6-C7-C8-Cl9 101° | 0.0
2: C1-C2-C3-C4 120°; C2-C3-C4-C5 125°; C6-C7-C8-Cl9 -108° | 0.1
3: C1-C2-C3-C4 3°; C2-C3-C4-C5 -98°; C6-C7-C8-Cl9 101° | 0.6
4: C1-C2-C3-C4 -3°; C2-C3-C4-C5 93°; C6-C7-C8-Cl9 103° | 0.8
5: C1-C2-C3-C4 -122°; C2-C3-C4-C5 83°; C6-C7-C8-Cl9 -103° | 2.7